## Conformers of C/N=C(/CP(C)C)P(C)C (computed, gas phase, atoms numbered as in the SMILES, hydrogens last, ±0.4 kJ/mol)

conformer: shape | energy above the lowest (kJ/mol)
- 1: N2-C3-C4-P5 97°; C3-C4-P5-C6 -74°; N2-C3-P8-C9 -178° | 0.00
- 2: N2-C3-C4-P5 -100°; C3-C4-P5-C6 75°; N2-C3-P8-C9 -71° | 1.85
- 3: N2-C3-C4-P5 -76°; C3-C4-P5-C6 -32°; N2-C3-P8-C9 172° | 11.28